Computed electron affinities of radicals (isolated molecules, 298.15 K, ±3 kJ/mol)

radical,anion,electron affinity (kJ/mol)
CC1CN([O])CCO1,CC1CN([O-])CCO1,71
CC(=O)[CH]NC(=O)NCCl,CC(=O)[CH-]NC(=O)NCCl,216
[CH2]C(=O)CNC(=O)NCCl,[CH2-]C(=O)CNC(=O)NCCl,268
[CH2]S(=O)(=O)c1cc(C(C)C(=O)O)cc(Cl)c1S(N)(=O)=O,[CH2-]S(=O)(=O)c1cc(C(C)C(=O)O)cc(Cl)c1S(N)(=O)=O,276
C[C](C(=O)O)c1cc(Cl)c(S(N)(=O)=O)c(S(C)(=O)=O)c1,C[C-](C(=O)O)c1cc(Cl)c(S(N)(=O)=O)c(S(C)(=O)=O)c1,294
CC(=O)C[N]C(=O)NCCl,CC(=O)C[N-]C(=O)NCCl,322
CC(C(=O)O)c1cc(Cl)c(S([NH])(=O)=O)c(S(C)(=O)=O)c1,CC(C(=O)O)c1cc(Cl)c(S([NH-])(=O)=O)c(S(C)(=O)=O)c1,385
CC(C([O])=O)c1cc(Cl)c(S(N)(=O)=O)c(S(C)(=O)=O)c1,CC(C(=O)[O-])c1cc(Cl)c(S(N)(=O)=O)c(S(C)(=O)=O)c1,405